Calculated isomers (gas phase, 298.15 K)

**C17H20 (±0.3 kcal/mol)**

| isomer | ΔH relative to the lowest isomer listed (kcal/mol) |
| --- | --- |
| C(#CC1C[C@H]2CCCC[C@@H]2C1)c1ccccc1 | 0.0 |
| C(#C[C@@H]1C[C@@H]2CCCC[C@@H]2C1)c1ccccc1 | 0.8 |
| C(#C[C@H]1C[C@@H]2CCCC[C@@H]2C1)c1ccccc1 | 0.8 |

**C14H18FNO3 (±0.8 kcal/mol)**

| isomer | ΔH relative to the lowest isomer listed (kcal/mol) |
| --- | --- |
| CC(=O)NC(=O)c1ccc(C(C)(C)C)c(F)c1CO | 0.0 |
| C=C[C@H]1CCCC[C@@H](C(=O)Cc2cc(F)no2)CO1 | 84.3 |
| CO[C@H]1C[C@H]1C#C[C@H]1C[C@H]2C[C@H](F)[C@@H]([N+](=O)[O-])C[C@H]21 | 159.0 |

**C14H20O (±0.2 kcal/mol)**

| isomer | ΔH relative to the lowest isomer listed (kcal/mol) |
| --- | --- |
| Cc1ccc(/C=C/[C@H](O)C(C)(C)C)cc1 | 0.0 |
| Cc1ccc(/C=C\[C@H](O)C(C)(C)C)cc1 | 2.9 |

**C15H15N3 (±0.8 kcal/mol)**

| isomer | ΔH relative to the lowest isomer listed (kcal/mol) |
| --- | --- |
| N#Cc1ccc([C@H](N)Cc2ccc(N)cc2)cc1 | 0.0 |
| c1cc(CCCn2ccnc2)c2ccncc2c1 | 2.3 |
| N#Cc1ccc(C[C@H](CN)c2ccncc2)cc1 | 8.7 |

**C9H18Si (±0.2 kcal/mol)**

| isomer | ΔH relative to the lowest isomer listed (kcal/mol) |
| --- | --- |
| CC(C)(C)/C=C(\[SiH3])C1CC1 | 0.0 |
| CC(C)(C)/C=C(/[SiH3])C1CC1 | 0.2 |

**C10H11NO2S (±0.6 kcal/mol)**

| isomer | ΔH relative to the lowest isomer listed (kcal/mol) |
| --- | --- |
| Nc1ccc(CC(=O)C(=O)CS)cc1 | 0.0 |
| CS/C(O)=C/C(=O)Cc1ccncc1 | 1.0 |
| CSCC(=O)C(=O)Cc1ccncc1 | 6.7 |